# Proton affinities, calculated (isolated molecules, 298.15 K, from a machine-learned potential, ±0.5 kcal/mol)

## CSCOCCl

ion formed	atom	proton affinity (kcal/mol)
C[SH+]COCCl	S	196.8
CSC[OH+]CCl	O	184.4

## C=Cc1cc(C(C)=O)on1

ion formed	atom	proton affinity (kcal/mol)
C=Cc1cc(C(C)=O)o[nH+]1	N	204.7

## CS(=O)(=O)c1cnc(F)cn1

ion formed	atom	proton affinity (kcal/mol)
CS(=O)(=O)c1cnc(F)c[nH+]1	N	198.2
CS(=O)(=O)c1c[nH+]c(F)cn1	N	192.5
CS(=O)(=[OH+])c1cnc(F)cn1	O	190.3

## CS(=O)C1C2C=CC21

ion formed	atom	proton affinity (kcal/mol)
CS(=[OH+])C1C2C=CC21	O	216.5

## CC(=O)C(C)(C)CC(N)=O

ion formed	atom	proton affinity (kcal/mol)
CC(=O)C(C)(C)CC(N)=[OH+]	O	223.7

## NCCC(C=O)C=O

ion formed	atom	proton affinity (kcal/mol)
[NH3+]CCC(C=O)C=O	N	226.8

## CC(=O)CCC(=C=O)C1CCC1

ion formed	atom	proton affinity (kcal/mol)
CC(=[OH+])CCC(=C=O)C1CCC1	O	200.2

## Fc1ccc(C2CN2F)cc1

ion formed	atom	proton affinity (kcal/mol)
Fc1ccc(C2C[NH+]2F)cc1	N	200.3

## CC(=O)CC1CCC=CC1C=O

ion formed	atom	proton affinity (kcal/mol)
CC(=[OH+])CC1CCC=CC1C=O	O	214.1

## CS(=O)(=O)c1nc[nH]n1

ion formed	atom	proton affinity (kcal/mol)
CS(=O)(=O)c1n[nH]c[nH+]1	N	208.3
CS(=O)(=O)c1nc[nH][nH+]1	N	198.0
CS(=O)(=[OH+])c1nc[nH]n1	O	196.7

## O=CC=CC(O)S

ion formed	atom	proton affinity (kcal/mol)
OC(S)C=CC=[OH+]	O	201.4
O=CC=CC(O)[SH2+]	S	189.9